## Calculated enthalpies of isomers (isolated molecules, 298.15 K, from a machine-learned potential, ±0.2 kcal/mol)

### C9H19N2P

isomer                       ΔH relative to the lowest isomer listed (kcal/mol)
C=C[C@@H](N/C=C\P(C)C)N(C)C  0.0
C=C[C@@H](N/C=C/P(C)C)N(C)C  0.3

### C4H8ClNO2S

isomer                       ΔH relative to the lowest isomer listed (kcal/mol)
CS(=O)(=O)[C@@H]1C[N@@]1CCl  0.0
CS(=O)(=O)[C@@H]1C[N@]1CCl   4.0